Calculated positions (Å) and forces (kcal/mol/Å, ±0.2), distorted molecules. Atoms in the order of the SMILES, hydrogens last

**O=NOCC(=O)OCC(=O)O**

Energy above the relaxed shape: 26.4 kcal/mol

16
positions, forces
O 3.393 2.185 -1.835 54.4 -18.9 14.7
N 2.469 2.052 -1.171 -111.6 29.8 -12.1
O 2.557 1.441 0.101 127.0 -4.5 -12.1
C 1.403 1.276 0.767 -9.0 -48.3 -12.0
C 0.778 -0.007 0.263 -57.0 25.0 25.3
O 0.969 -0.508 -0.784 13.0 -25.4 -24.3
O -0.251 -0.314 1.119 0.0 -14.4 11.7
C -1.150 -1.366 0.754 73.8 19.6 -119.0
C -2.070 -0.852 -0.353 1.7 -106.6 32.7
O -2.100 0.209 -0.776 -0.5 122.6 -37.7
O -2.816 -1.860 -0.854 -34.1 2.8 -19.3
H 0.773 2.074 0.564 -38.6 33.1 0.4
H 1.639 1.129 1.791 1.7 8.9 22.9
H -0.575 -2.196 0.229 -14.1 17.9 22.2
H -1.684 -1.705 1.521 -40.5 -26.4 77.3
H -3.470 -1.464 -1.515 33.7 -15.3 29.2

**CC(=O)CC[C@H](CC=O)CC(C)=O**

Energy above the relaxed shape: 249.3 kcal/mol

29
positions, forces
C 0.737 0.142 -3.045 -83.6 390.9 -140.0
C 0.301 0.928 -1.955 -28.2 -69.9 64.0
O 1.028 1.661 -1.367 35.3 57.6 21.8
C -1.015 0.538 -1.385 -104.3 -40.8 -46.5
C -1.248 0.774 0.189 -58.4 156.3 -158.7
C -0.692 -0.210 0.990 -9.6 -72.7 101.4
C -1.357 0.114 2.551 35.6 -117.6 -144.4
C -2.687 -0.203 2.420 58.1 -169.2 -45.5
O -3.481 0.456 2.843 -198.9 159.0 81.7
C 0.745 -0.100 1.250 -15.8 -326.2 -53.4
C 1.587 -1.100 0.140 -111.2 22.5 -141.4
C 2.974 -0.761 -0.106 72.4 -109.1 94.1
O 0.952 -1.724 -0.830 50.4 37.4 112.6
H -0.306 0.499 -3.921 56.1 -36.7 51.6
H 0.909 -0.706 -3.199 56.4 -294.0 -31.4
H 1.396 0.958 -3.655 -9.0 -58.6 32.0
H -1.297 -0.664 -1.761 22.9 77.5 28.2
H -1.843 1.161 -2.130 45.7 -33.2 53.5
H -0.733 1.997 0.093 -29.2 -81.2 34.8
H -2.420 0.965 0.280 57.9 -12.6 2.6
H -0.964 -1.325 0.668 9.3 56.0 15.1
H -0.782 -0.606 2.910 45.8 -69.1 66.2
H -1.057 0.997 2.702 36.9 154.8 40.4
H -3.042 -1.240 2.068 25.5 13.6 -7.8
H 1.167 0.706 1.273 109.0 205.0 12.9
H 1.213 -0.963 1.889 -33.8 49.4 24.1
H 3.569 -1.473 -0.730 -22.9 16.6 3.1
H 3.022 0.198 -0.385 5.6 84.2 -30.8
H 3.522 -0.832 0.936 -18.0 10.2 -40.0

**FC(F)(F)c1ccc(/C=N/CCCl)cc1**

Energy above the relaxed shape: 6.0 kcal/mol

24
positions, forces
F -1.446 4.852 -0.371 10.6 -1.5 11.7
C -1.005 4.182 0.698 34.0 27.0 13.9
F -1.915 4.353 1.669 15.1 2.7 -5.2
F 0.228 4.842 1.152 -67.0 -34.9 -24.1
C -0.782 2.729 0.400 7.5 5.2 3.7
C 0.127 2.003 1.168 1.1 -0.2 1.7
C 0.312 0.654 0.925 -0.6 -0.3 -0.2
C -0.413 0.019 -0.087 0.9 -0.5 0.5
C -0.230 -1.412 -0.370 -0.1 -0.1 -0.2
N 0.555 -2.142 0.312 -0.3 0.1 -0.1
C 0.676 -3.526 -0.089 0.4 0.6 -0.5
C 2.088 -3.808 -0.559 0.1 -0.1 0.0
Cl 2.431 -2.968 -2.096 -0.1 -0.2 0.2
C -1.319 0.753 -0.848 -0.4 1.0 0.7
C -1.509 2.109 -0.607 -0.6 1.1 -1.1
H 0.689 2.500 1.946 -0.2 0.2 -0.8
H 1.017 0.074 1.503 -0.2 0.1 -0.1
H -0.809 -1.816 -1.208 0.0 0.0 0.0
H -0.036 -3.802 -0.875 -0.1 0.0 0.1
H 0.491 -4.151 0.786 0.0 -0.2 0.3
H 2.813 -3.452 0.166 0.1 0.1 0.0
H 2.233 -4.869 -0.740 -0.1 0.1 -0.1
H -1.878 0.264 -1.635 -0.1 0.0 -0.2
H -2.209 2.678 -1.200 0.1 0.0 -0.2

**C=C(C)C[C@H](C)OC(=O)CBr**

Energy above the relaxed shape: 8.8 kcal/mol

24
positions, forces
C 1.506 2.372 0.162 -22.4 -35.0 -24.7
C 0.956 1.411 -0.644 36.1 31.4 24.6
C 1.833 0.477 -1.396 26.7 -13.6 -19.8
C -0.513 1.233 -0.818 2.2 10.1 30.2
C -0.975 -0.169 -0.560 -53.7 0.0 26.2
C -2.537 -0.318 -0.652 40.5 18.6 20.2
O -0.580 -0.508 0.817 -4.3 44.4 -15.4
C -0.303 -1.743 1.047 -1.4 -82.1 -31.2
O -0.477 -2.664 0.230 8.5 34.4 34.2
C 0.273 -1.987 2.418 -24.6 30.0 2.9
Br 2.095 -1.479 2.410 22.1 6.4 0.1
H 2.576 2.478 0.270 -1.8 0.2 -1.0
H 0.851 2.990 0.742 -1.9 8.7 5.2
H 2.940 0.692 -1.284 -32.0 -1.5 -3.0
H 1.577 0.453 -2.483 5.5 3.8 15.5
H 1.686 -0.557 -1.058 1.0 3.6 1.0
H -1.036 1.920 -0.139 0.7 -3.5 -3.3
H -0.780 1.511 -1.810 -7.7 2.4 -22.3
H -0.551 -0.881 -1.205 18.0 -19.4 -16.7
H -2.820 0.008 -1.625 -9.1 1.2 -20.0
H -2.965 0.392 0.064 -2.7 -7.9 -0.4
H -2.845 -1.336 -0.464 -1.4 -2.3 1.0
H -0.236 -1.338 3.152 6.2 -11.3 -6.9
H 0.237 -3.014 2.675 -4.6 -18.3 3.3

**N#Cc1ccc(C[C@H](C=O)C(N)=O)cc1**

Energy above the relaxed shape: 121.4 kcal/mol

25
positions, forces
N 3.173 0.542 4.356 18.9 7.2 21.4
C 2.769 0.419 3.286 -57.0 -30.3 -41.3
C 1.964 0.159 2.054 72.1 82.5 -35.2
C 1.318 -1.072 1.719 60.7 69.8 87.5
C 0.858 -1.201 0.480 -102.7 -86.2 -42.1
C 0.759 -0.239 -0.532 41.1 19.6 67.5
C 0.121 -0.435 -1.863 -14.1 -93.6 56.6
C -1.387 -0.010 -1.724 73.7 -56.6 -105.4
C -1.296 1.384 -1.536 -119.4 123.8 24.7
O -2.139 2.052 -0.815 88.0 -43.2 -53.7
C -1.986 -0.975 -0.869 -163.1 25.9 133.3
N -3.034 -0.371 0.164 96.5 62.4 -123.5
O -2.036 -2.159 -0.926 35.9 -30.8 -21.5
C 1.356 0.983 -0.155 44.1 -73.9 114.4
C 2.190 1.295 1.020 -193.0 -297.7 -21.1
H 1.276 -1.746 2.594 -6.9 -3.1 -27.4
H 0.180 -2.145 0.441 33.8 30.6 -19.1
H 0.161 -1.600 -2.017 -1.7 54.7 -8.0
H 0.723 0.112 -2.498 13.0 22.0 -48.1
H -1.750 -0.252 -2.811 2.5 18.7 40.4
H -0.720 1.893 -2.376 -4.5 -3.5 33.1
H -3.059 0.684 0.187 -0.3 -45.5 12.0
H -3.338 -0.976 0.837 -19.4 -36.2 45.3
H 1.491 1.604 -0.855 10.6 117.9 -124.7
H 2.621 2.099 1.192 91.2 165.4 35.0

**CN(/C=C\N)CCC(=O)O**

Energy above the relaxed shape: 95.8 kcal/mol

22
positions, forces
C -2.072 0.444 -0.016 17.2 24.9 107.5
N -0.606 0.176 0.022 -8.6 9.3 -74.9
C 0.146 0.743 -1.137 -57.1 -115.0 -90.2
C 0.066 -0.069 -2.315 62.8 108.4 37.6
N -0.402 -1.302 -2.375 -16.5 -120.7 31.1
C -0.091 0.899 1.031 81.9 5.2 187.2
C 1.482 0.539 1.362 -191.4 -100.0 206.6
C 1.415 -1.137 1.794 165.7 109.0 77.1
O 2.393 -1.344 2.612 -101.8 -24.9 -67.0
O 0.545 -1.911 1.259 -8.0 -18.7 -1.6
H -2.566 0.069 0.983 25.6 0.0 -43.8
H -2.270 1.528 0.124 2.6 -9.9 -24.2
H -2.440 -0.042 -0.820 -38.0 -23.5 -60.0
H 0.445 1.739 -1.300 0.9 27.8 15.3
H 0.543 0.404 -3.232 -18.3 -22.3 24.7
H 0.016 -2.037 -3.030 -17.8 46.1 27.4
H -0.565 -1.779 -1.394 8.4 34.0 -61.8
H 0.038 1.920 0.942 -19.8 60.0 -20.6
H -0.673 0.758 2.052 23.3 1.2 -44.9
H 1.994 0.654 0.620 132.5 24.5 -195.0
H 1.959 1.042 2.251 -24.0 -12.7 -20.7
H 0.083 -1.279 0.659 -19.6 -2.6 -9.8